Geometry and vibrations, calculated (gas phase, Å, at the energy minimum):

**N[C@H](CCO)[C@H]1CC[C@@H]1O, C7H15NO2**

25
N[C@H](CCO)[C@H]1CC[C@@H]1O
H -1.4943 -0.3074 0.1922
H 1.9794 1.3237 3.1247
O 1.6408 -0.6636 3.1840
C -0.8503 -0.6318 -1.8436
C 0.6349 -0.0860 0.2488
H -2.8001 0.3085 -2.0129
H 0.0947 -0.5959 -2.3879
H 1.8320 -1.7343 0.5521
C -1.0962 1.3635 -1.1428
H -1.7071 0.8867 -3.2904
H -0.2466 0.6641 2.0642
H -0.2211 1.8990 -1.5108
H 1.2169 -1.2995 2.5931
H 1.4180 0.2570 -0.4411
C 0.6740 0.8014 1.4907
H 0.7108 1.8455 1.1700
H -1.7238 2.0475 -0.5791
C 1.8456 0.5081 2.4156
H -2.1655 -2.0151 -1.5353
O -1.2916 -1.9658 -1.9294
H 0.3798 -2.1022 -0.0661
H 2.7724 0.4326 1.8304
C -1.7622 0.5316 -2.2649
C -0.6883 0.0359 -0.4659
N 0.8479 -1.5034 0.6041

Frequencies (harmonic, cm-1): 55, 69, 111, 148, 181, 231, 236, 260, 303, 336, 376, 445, 475, 487, 548, 626, 644, 801, 811, 854, 905, 934, 944, 965, 975, 1030, 1040, 1069, 1095, 1112, 1119, 1155, 1170, 1194, 1214, 1242, 1247, 1248, 1260, 1267, 1294, 1323, 1336, 1367, 1386, 1398, 1432, 1438, 1470, 1478, 1488, 1509, 1528, 1668, 2965, 2970, 3022, 3027, 3056, 3066, 3073, 3078, 3088, 3129, 3139, 3490, 3571, 3708, 3829
Zero-point energy: 589.2 kJ/mol
Entropy at 298.15 K (vibrations below 60 cm^-1 counted as 60): 429.3 J/(mol K)
Rotational constants (GHz): 2.666, 0.690, 0.580

**N[C@H](CCO)[C@@H]1CC[C@@H]1O, C7H15NO2**

25
N[C@H](CCO)[C@@H]1CC[C@@H]1O
H 0.8525 0.4401 -1.3739
H 0.3867 -2.0362 1.6595
H -0.5533 -2.8451 -1.1185
H -1.2767 1.7384 -1.2147
C -0.6883 -0.7486 -0.5211
H 1.8111 -0.3885 0.5694
N 1.2285 0.4350 0.6483
H 0.7453 0.3851 1.5379
C -0.0198 -2.1400 -0.4774
H -0.8540 -3.2544 1.2995
C 0.3358 2.9952 -0.5914
H 0.8989 2.9057 -1.5292
H -2.4405 -1.4413 0.6293
C -1.4173 -1.1145 0.7993
O 1.2085 3.2245 0.4953
H 1.6141 2.3645 0.6832
H 1.6583 -3.0445 -0.8771
H -1.4263 -0.3535 1.5780
C -0.4375 -2.2955 0.9978
C 0.2593 0.4506 -0.4555
O 1.3595 -2.1371 -0.7969
H -1.3424 -0.6053 -1.3822
H -1.0736 1.8316 0.5311
C -0.5309 1.7561 -0.4161
H -0.2977 3.8777 -0.6745

Frequencies (harmonic, cm-1): 62, 91, 135, 150, 198, 240, 246, 284, 305, 349, 401, 424, 481, 543, 582, 694, 724, 762, 807, 852, 902, 914, 941, 963, 973, 986, 1031, 1060, 1084, 1104, 1123, 1138, 1164, 1192, 1211, 1212, 1248, 1252, 1268, 1282, 1314, 1327, 1335, 1363, 1392, 1398, 1420, 1434, 1472, 1482, 1492, 1506, 1521, 1654, 2980, 3021, 3036, 3040, 3061, 3068, 3073, 3076, 3082, 3117, 3135, 3487, 3581, 3644, 3849
Zero-point energy: 590.6 kJ/mol
Entropy at 298.15 K (vibrations below 60 cm^-1 counted as 60): 420.5 J/(mol K)
Rotational constants (GHz): 2.559, 0.742, 0.689

**N[C@H](CCO)O[C@]1(CO)CCC[C@H]1C(F)F, C10H19F2NO3**

35
N[C@H](CCO)O[C@]1(CO)CCC[C@H]1C(F)F
C -1.2158 3.2160 0.0486
O -2.5023 3.0659 0.6551
C -0.1877 1.2468 1.3008
C -1.0633 -1.6218 -1.9034
H 2.3797 -0.5168 1.0542
O -1.4063 -1.8149 0.9880
H -2.1470 1.3813 1.8141
C 2.5406 -1.7616 -0.7539
H 1.0067 -3.1617 -1.4395
F -1.0055 -2.0606 -3.2011
F -1.9791 -0.6205 -1.8830
H -3.1678 3.1312 -0.0311
C 2.0172 -0.5448 0.0260
C 1.3926 -2.1761 -1.7053
C 0.4877 -0.6438 -0.0644
C 0.3016 -1.1175 -1.5132
H -1.1553 2.6232 -0.8641
O -0.1551 0.6216 0.0374
H 0.3508 -1.3357 1.9627
H 2.7924 -2.5774 -0.0781
H -1.7392 -0.9753 1.3514
H 3.4471 -1.5157 -1.3029
C -0.1592 2.7486 1.0276
H 0.8181 3.0025 0.6133
H -0.2723 3.2855 1.9714
H 1.7067 -2.2334 -2.7436
N -1.3558 0.7944 2.0537
C -0.0142 -1.6485 0.9774
H -1.1903 0.8887 3.0468
H 0.7005 0.9755 1.8790
H -1.4364 -2.4352 -1.2878
H 0.5037 -0.2506 -2.1481
H 0.4360 -2.6208 0.7706
H -1.0426 4.2664 -0.1970
H 2.3139 0.3850 -0.4617

Frequencies (harmonic, cm-1): 38, 42, 70, 77, 97, 121, 131, 162, 196, 197, 223, 251, 258, 287, 296, 309, 330, 342, 398, 405, 430, 475, 544, 552, 583, 623, 659, 687, 744, 783, 826, 836, 857, 905, 918, 935, 956, 971, 1010, 1026, 1030, 1037, 1068, 1070, 1104, 1110, 1114, 1126, 1141, 1146, 1164, 1200, 1218, 1223, 1249, 1257, 1263, 1285, 1290, 1313, 1326, 1332, 1339, 1348, 1360, 1376, 1388, 1399, 1408, 1438, 1461, 1463, 1472, 1487, 1495, 1498, 1510, 1526, 1526, 1658, 2999, 3026, 3028, 3044, 3047, 3048, 3055, 3068, 3081, 3087, 3092, 3099, 3110, 3130, 3143, 3490, 3576, 3585, 3858
Zero-point energy: 791.5 kJ/mol
Entropy at 298.15 K (vibrations below 60 cm^-1 counted as 60): 542.8 J/(mol K)
Rotational constants (GHz): 0.723, 0.373, 0.323